Conformers, calculated (gas phase, atoms numbered as in the SMILES, hydrogens last, ±0.004 eV)

**c1ccc(NC[C@@H]2CC[C@H]3CCCCSC[C@H]32)cc1**

conformer: shape, relative energy (eV)
- 1: C3-C4-N5-C6 29°; C4-N5-C6-C7 61°; N5-C6-C7-C8 -179°, 0.000
- 2: C3-C4-N5-C6 163°; C4-N5-C6-C7 -172°; N5-C6-C7-C8 -62°, 0.061
- 3: C3-C4-N5-C6 164°; C4-N5-C6-C7 -175°; N5-C6-C7-C8 -69°, 0.071
- 4: C3-C4-N5-C6 -15°; C4-N5-C6-C7 -177°; N5-C6-C7-C8 64°, 0.094
- 5: C3-C4-N5-C6 36°; C4-N5-C6-C7 76°; N5-C6-C7-C8 -67°, 0.108

**CP(C)c1cccc(CC=O)c1**

- 1: C1-P2-C4-C5 130°; C7-C8-C9-C10 104°; C8-C9-C10-O11 120°, 0.000
- 2: C1-P2-C4-C5 52°; C7-C8-C9-C10 78°; C8-C9-C10-O11 -122°, 0.001
- 3: C1-P2-C4-C5 -70°; C7-C8-C9-C10 111°; C8-C9-C10-O11 118°, 0.001
- 4: C1-P2-C4-C5 129°; C7-C8-C9-C10 -75°; C8-C9-C10-O11 123°, 0.005
- 5: C1-P2-C4-C5 -9°; C7-C8-C9-C10 77°; C8-C9-C10-O11 -120°, 0.006